Enthalpies of isomers, computed (gas phase, 298.15 K)

**C9H13NO3S (±0.2 kcal/mol)**

isomer: enthalpy above the lowest of these (kcal/mol)
- CN(/C=C/c1ccco1)CS(C)(=O)=O: 0.0
- CN(/C=C\c1ccco1)CS(C)(=O)=O: 4.4

**C7H11NO (±0.19 kcal/mol)**

- CC(C)(C)[C@H]1O[C@@H]1C#N: 0.0
- CC(C)(C)[C@H]1O[C@H]1C#N: 1.8

**C4H8N2O (±0.17 kcal/mol)**

- C[N@]1C[C@H]1C(N)=O: 0.0
- C[N@]1C[C@@H]1C(N)=O: 4.3

**C9H11BrFN (±0.5 kcal/mol)**

- N[C@H](Br)CCc1ccc(F)cc1: 0.0
- Nc1ccc(C[C@H](Br)CF)cc1: 1.8
- NC[C@H](Br)Cc1ccc(F)cc1: 4.4

**C3H2FNS (±0.3 kcal/mol)**

- Fc1cscn1: 0.0
- Fc1nccs1: 1.2
- Fc1cncs1: 8.4
- N#CCC(F)=S: 13.3

**C13H17N3O2S (±0.3 kcal/mol)**

- c1ncc(C[C@H]2O[C@H]3OC[C@@H]4CCCC[C@@]43S2)nn1: 0.0
- c1ncc(C[C@H]2O[C@@H]3OC[C@H]4CCCC[C@]43S2)nn1: 2.3
- c1ncc(C[C@H]2O[C@H]3OC[C@H]4CCCC[C@]43S2)nn1: 16.3
- c1ncc(C[C@H]2O[C@H]3OC[C@@H]4CCCC[C@]43S2)nn1: 43.9

**C7H10O2S (±0.5 kcal/mol)**

- C=C(C)/C(O)=C/C(=O)CS: 0.0
- O=C(/C=C(\O)C1CC1)CS: 9.6
- CSC/C=C/C(=O)CC=O: 11.7

**C11H11NO3 (±0.7 kcal/mol)**

- COc1cccc2cc(OC(C)=O)[nH]c12: 0.0
- Cc1ccc(/C=C/[C@H](C=O)[N+](=O)[O-])cc1: 77.4
- O=[N+]([O-])/C(=C/Oc1ccccc1)C1CC1: 100.8